Dissociation curves, computed (gas phase, molecules kept rigid in the shapes that they have in contact, zero with the same shapes far apart, ±0.1 kcal/mol)

**C=C(O)CC#N and CO, H···O**

distance (Å)  interaction energy (kcal/mol)
1.40          -2.5
1.60          -7.5
1.80          -8.6
2.00          -8.0
2.20          -7.0
2.50          -5.3
2.80          -4.0
3.30          -2.5
3.80          -1.6
4.80          -0.8
5.80          -0.4
7.80          -0.2

**CC(C)=O and ClC(Cl)Cl, C···Cl**

distance (Å)  interaction energy (kcal/mol)
3.06          -2.6
3.26          -5.2
3.46          -5.8
3.66          -5.5
3.86          -4.8
4.16          -3.7
4.46          -2.8
4.96          -1.7
5.46          -1.1
6.46          -0.5
7.46          -0.3
9.46          -0.1